Enthalpies of isomers of C4H6BBrO4, calculated (isolated molecules, 298.15 K, ±0.8 kJ/mol)

| isomer | ΔH relative to the lowest isomer listed (kJ/mol) |
| --- | --- |
| O=C(/C=C/Br)OCB(O)O | 0.0 |
| O=C(/C=C\Br)OCB(O)O | 12.1 |